Conformers of C#CC[C@@H]1C[N@]1[SiH3] (computed, isolated molecules, atoms numbered as in the SMILES, hydrogens last, from a machine-learned potential, ±0.1 kcal/mol)

| conformer | shape | ΔE (kcal/mol) |
| --- | --- | --- |
| 1 | C2-C3-C4-C5 144° | 0.00 |
| 2 | C2-C3-C4-C5 -91° | 0.24 |